Calculated positions (Å) and forces (eV/Å, ±0.009), distorted molecules. Atoms in the order of the SMILES, hydrogens last

C#C/C=C/C=C/NC(C)=O:

Energy above the relaxed shape: 7.52 eV

{"atoms": ["C", "C", "C", "C", "C", "C", "N", "C", "C", "O", "H", "H", "H", "H", "H", "H", "H", "H", "H"],
 "positions": [[-0.75, -5.13, -1.96], [-0.85, -4.1, -1.3], [-0.74, -3.03, -0.6], [-0.43, -1.98, -0.76], [-0.43, -0.66, 0.3], [0.28, 0.45, 0.0], [0.27, 1.67, 0.69], [0.84, 2.87, 0.29], [0.64, 3.78, 1.38], [1.54, 2.97, -0.6], [-0.72, -5.96, -2.45], [-1.54, -3.03, 0.35], [0.34, -1.72, -1.37], [-0.86, -0.79, 1.06], [0.88, 0.59, -1.1], [-0.43, 1.61, 1.4], [0.37, 4.71, 0.9], [-0.05, 3.7, 2.09], [1.58, 3.97, 1.81]],
 "forces": [[-0.57, 6.05, 3.75], [1.03, -8.22, -5.4], [-11.79, -16.8, 10.56], [9.07, 26.56, 0.13], [6.57, -0.39, -13.36], [1.22, 0.78, -4.07], [-1.0, -3.15, -0.46], [-3.52, -3.87, 5.37], [1.38, 4.45, -2.3], [3.92, 1.16, -5.78], [0.08, -4.47, -2.67], [1.69, -0.72, -1.66], [1.43, 0.79, -2.75], [-6.69, -1.74, 11.55], [-1.63, -0.72, 3.17], [0.06, 0.89, 0.51], [0.16, 0.63, -0.04], [-2.8, -1.45, 2.68], [1.39, 0.22, 0.77]]}

Clc1ccc(/C=C/C=C/Br)cc1:

Energy above the relaxed shape: 0.29 eV

{"atoms": ["Cl", "C", "C", "C", "C", "C", "C", "C", "C", "Br", "C", "C", "H", "H", "H", "H", "H", "H", "H", "H"],
 "positions": [[0.02, 3.46, 3.8], [-0.02, 2.39, 2.43], [-0.66, 2.85, 1.31], [-0.72, 1.99, 0.2], [-0.21, 0.66, 0.24], [-0.26, -0.19, -0.91], [0.18, -1.45, -1.04], [0.03, -2.2, -2.29], [0.46, -3.44, -2.4], [0.24, -4.44, -4.02], [0.44, 0.26, 1.45], [0.51, 1.1, 2.52], [-1.07, 3.85, 1.21], [-1.19, 2.33, -0.68], [-0.75, 0.31, -1.79], [0.66, -1.93, -0.25], [-0.5, -1.72, -3.09], [1.0, -3.99, -1.62], [0.84, -0.7, 1.52], [1.01, 0.74, 3.47]],
 "forces": [[0.2, -0.26, 0.02], [-0.14, 0.65, 1.33], [-0.07, -0.67, -1.85], [0.38, -1.11, 0.9], [0.52, 1.56, 1.5], [-1.05, 0.71, -1.81], [-0.35, 0.21, -1.18], [-0.42, 1.03, 0.8], [0.63, -1.54, -0.44], [0.08, 0.32, 0.6], [-1.03, 0.79, -1.12], [0.89, -0.23, 1.69], [0.14, -0.17, 0.35], [-0.33, 0.24, -0.72], [0.51, -0.73, 0.77], [0.53, -0.6, 0.93], [-0.01, 0.08, -0.25], [-0.31, 0.25, -0.4], [0.55, -1.23, 0.12], [-0.72, 0.69, -1.24]]}

O=C(/C=C\c1ccccc1)OCc1ccncc1:

Energy above the relaxed shape: 9.21 eV

{"atoms": ["O", "C", "C", "C", "C", "C", "C", "C", "C", "C", "O", "C", "C", "C", "C", "N", "C", "C", "H", "H", "H", "H", "H", "H", "H", "H", "H", "H", "H", "H", "H"],
 "positions": [[0.08, -2.96, 1.42], [0.02, -1.78, 1.79], [1.36, -1.45, 2.57], [2.1, -0.14, 2.21], [1.71, 0.6, 0.88], [1.52, 0.08, -0.36], [1.2, 0.99, -1.25], [1.29, 2.32, -0.99], [1.66, 2.81, -0.01], [1.96, 2.17, 1.07], [-0.78, -0.89, 1.75], [-1.98, -1.13, 1.03], [-1.79, -0.89, -0.33], [-2.28, 0.39, -0.81], [-2.09, 0.69, -2.28], [-1.64, -0.15, -3.15], [-1.26, -1.39, -2.65], [-1.46, -1.82, -1.27], [1.75, -1.83, 3.28], [2.96, 0.11, 2.78], [1.53, -1.06, -0.31], [0.93, 0.71, -2.19], [1.05, 2.95, -2.06], [1.76, 4.04, 0.19], [1.94, 2.57, 2.15], [-2.28, -2.18, 1.24], [-2.73, -0.7, 1.63], [-2.67, 1.15, -0.13], [-2.34, 1.57, -2.59], [-0.89, -2.05, -3.36], [-1.05, -2.79, -0.97]],
 "forces": [[-2.16, 1.01, -0.84], [9.71, -6.62, 3.04], [-3.48, 12.15, -11.42], [-4.76, -5.23, -2.21], [3.78, 4.35, 6.53], [0.15, -3.98, 3.28], [-0.21, 0.36, -1.43], [-6.37, -4.29, -20.15], [5.18, 15.18, 13.24], [-1.09, -7.42, 5.25], [-4.23, 4.71, -0.19], [-0.57, -3.76, 3.75], [-3.1, 4.55, -3.49], [1.78, -0.99, -2.68], [0.14, -4.57, 5.95], [1.4, -2.82, 0.54], [-1.87, 1.63, 2.04], [2.42, -0.44, -3.02], [4.27, -6.14, 9.44], [0.7, 0.42, 0.25], [-0.18, 1.55, -1.18], [-0.8, -0.83, -2.84], [0.6, -1.34, 3.26], [-0.35, -3.0, -1.11], [0.6, -0.69, -2.09], [0.66, 0.12, -0.55], [-0.84, 1.8, -0.21], [0.22, -0.32, -0.32], [-1.58, 5.22, -1.86], [0.49, -0.98, -0.84], [-0.49, 0.37, -0.14]]}

C[C@H](C=O)/C=C\C(N)=O:

Energy above the relaxed shape: 7.07 eV

{"atoms": ["C", "C", "C", "O", "C", "C", "C", "N", "O", "H", "H", "H", "H", "H", "H", "H", "H", "H"],
 "positions": [[0.78, -0.44, -1.72], [0.54, -1.0, -0.34], [0.61, -2.33, -0.64], [-0.39, -3.0, -0.52], [-0.87, -0.61, -0.21], [-1.19, 0.63, 0.78], [-0.12, 1.41, 1.34], [-0.89, 2.44, 2.06], [1.05, 1.56, 0.78], [0.95, 0.87, -1.58], [1.81, -0.68, -2.04], [0.16, -0.38, -2.59], [1.15, -0.68, 0.2], [1.58, -2.69, -0.95], [-1.66, -1.17, -0.34], [-2.1, 0.72, 1.06], [-0.07, 3.13, 2.55], [-1.64, 2.4, 2.65]],
 "forces": [[4.22, 6.26, -1.1], [-10.73, -0.93, -9.73], [-0.81, -4.32, 0.74], [0.35, -1.74, -0.65], [2.51, 9.17, 8.12], [7.7, -7.98, -6.4], [-0.14, 2.9, -2.88], [8.97, 3.26, 0.27], [-4.08, -0.39, 3.56], [-0.49, -3.66, -0.1], [-0.56, -0.11, -0.12], [-0.98, -1.14, 0.27], [9.03, 5.23, 8.53], [0.48, -0.74, -0.33], [-4.17, -3.31, -1.53], [-6.19, 0.93, 1.76], [-3.2, -2.18, -1.74], [-1.93, -1.26, 1.33]]}

CN(C)CSCc1ccco1:

Energy above the relaxed shape: 0.44 eV

{"atoms": ["C", "N", "C", "C", "S", "C", "C", "C", "C", "C", "O", "H", "H", "H", "H", "H", "H", "H", "H", "H", "H", "H", "H", "H"],
 "positions": [[0.92, 0.01, 2.34], [-0.13, -0.59, 1.57], [-0.99, -1.45, 2.45], [0.36, -1.32, 0.48], [-0.91, -1.83, -0.74], [-1.55, -0.19, -1.15], [-0.5, 0.71, -1.8], [0.22, 1.73, -1.31], [1.09, 2.15, -2.38], [0.8, 1.33, -3.42], [-0.17, 0.47, -3.1], [0.51, 0.62, 3.13], [1.59, -0.75, 2.75], [1.57, 0.66, 1.67], [-1.36, -0.85, 3.24], [-1.76, -1.82, 1.9], [-0.37, -2.25, 2.85], [1.04, -0.73, -0.03], [0.82, -2.26, 0.73], [-1.93, 0.33, -0.26], [-2.36, -0.33, -1.85], [0.15, 2.15, -0.28], [1.83, 2.98, -2.35], [1.18, 1.3, -4.4]],
 "forces": [[1.37, 0.93, -1.06], [-2.12, -0.09, 1.07], [3.25, 1.16, -0.03], [-1.31, -0.97, -0.45], [-0.04, 0.26, 0.31], [1.05, 1.03, -0.7], [-1.43, -1.12, 0.4], [0.65, 1.07, 1.22], [0.41, 0.77, 0.52], [0.61, 0.93, 0.14], [-0.56, -0.73, 0.48], [-0.1, 0.1, 0.21], [0.32, -0.29, 0.46], [-0.84, -0.62, 0.71], [-0.37, 0.63, 0.9], [-2.06, -1.12, -1.49], [-0.15, -0.22, 0.16], [1.44, 1.06, -1.01], [0.5, -0.75, 0.3], [0.12, -0.26, -0.05], [-0.21, -0.18, -0.07], [0.07, -0.53, -1.25], [-0.75, -0.93, -0.14], [0.16, -0.15, -0.64]]}

Nc1ccc([C@H]2O[C@H]2c2ccncc2)cc1:

Energy above the relaxed shape: 5.80 eV

{"atoms": ["N", "C", "C", "C", "C", "C", "O", "C", "C", "C", "C", "N", "C", "C", "C", "C", "H", "H", "H", "H", "H", "H", "H", "H", "H", "H", "H", "H"],
 "positions": [[-3.87, 0.54, -1.73], [-2.74, 0.71, -1.23], [-1.63, 1.57, -1.62], [-0.66, 1.91, -0.7], [-0.42, 1.34, 0.62], [0.73, 1.72, 1.47], [0.95, 0.88, 2.45], [1.89, 0.69, 1.44], [1.96, -0.56, 0.86], [2.77, -0.73, -0.32], [2.98, -1.76, -0.99], [2.17, -2.89, -0.73], [1.21, -2.71, 0.27], [1.12, -1.52, 1.15], [-1.5, 0.39, 0.82], [-2.58, 0.12, 0.22], [-4.25, -0.38, -1.69], [-3.63, 0.55, -2.83], [-1.7, 1.99, -2.51], [0.02, 2.58, -1.04], [0.91, 2.74, 1.49], [2.91, 1.06, 1.74], [3.5, 0.09, -0.72], [3.6, -2.17, -1.74], [0.67, -3.56, 0.6], [0.53, -1.69, 2.04], [-1.37, -0.07, 1.86], [-3.4, -0.49, 0.6]],
 "forces": [[-4.84, -0.94, -9.16], [8.61, 0.8, 8.8], [-3.31, -3.56, 3.87], [0.65, -1.95, 3.21], [-3.4, 0.72, -5.07], [-1.33, -2.02, -4.85], [0.28, -1.75, 4.99], [2.17, 3.95, 2.16], [0.88, 0.48, -3.91], [2.62, 8.41, 2.19], [-2.34, -8.93, -1.94], [-2.74, 0.62, 2.61], [3.09, 1.29, -0.5], [-1.49, -5.74, -0.74], [6.66, 0.57, 8.01], [-4.44, 0.73, -7.35], [-0.39, -0.48, 0.89], [-1.63, 0.59, 2.5], [0.04, 1.95, -3.72], [2.2, 2.24, -1.04], [0.71, 1.78, 0.66], [-1.04, 0.19, -0.35], [-1.6, -0.63, 1.47], [1.36, 1.4, -0.92], [-0.6, -0.83, -0.33], [-0.06, 0.82, -0.29], [-0.4, 0.28, -1.2], [0.37, 0.01, 0.0]]}